Geometry (computed, gas phase, Å, at the energy minimum)

28
C10H16OS
H -0.69 -0.30 0.79
H -1.51 1.72 -1.34
H 0.70 2.21 -0.18
C -0.26 2.14 1.71
C 2.14 -1.95 -0.23
H 0.39 0.16 -2.00
H -0.51 1.40 2.49
O -1.45 2.74 1.21
H 0.26 -2.22 -2.18
C -2.34 1.79 0.65
H 0.76 -3.66 -0.25
H -1.12 -1.95 -1.11
H -2.65 1.08 1.42
H 2.76 -2.11 0.65
C 0.41 -0.38 -1.05
C -0.03 -1.84 -1.20
H 2.58 -0.05 -1.21
S 1.96 0.55 1.02
H 0.32 2.94 2.16
H -2.43 0.29 -0.89
H 2.66 -2.38 -1.09
C -1.72 1.03 -0.52
C 0.46 1.45 0.57
H 0.33 -2.36 0.87
C 1.87 -0.46 -0.50
C 0.75 -2.58 -0.12
C -0.43 0.39 -0.03
H -3.21 2.36 0.33

Structure: C1C[C@H]2[C@@H]3CCOC[C@H]3S[C@H]2C1

14
C5H8S
H 1.40 -1.13 -0.06
S -1.62 -1.06 0.60
C 1.13 -0.14 -0.42
H 0.35 -0.96 2.12
H 2.04 0.41 -0.66
C 0.05 -0.16 -1.53
H -0.14 -1.10 -2.03
C 0.15 0.58 0.54
H -1.75 1.00 -0.76
H -0.86 0.30 2.48
H 0.40 1.61 0.77
C -0.37 -0.27 1.69
H 0.21 0.62 -2.27
C -0.99 0.28 -0.48

Structure: C1C[C@H]2SC[C@@H]12

16
C5H9NS
S 1.82 -0.83 -1.48
H -1.81 -0.72 1.03
N -1.31 -0.15 0.36
H 0.14 -2.70 -1.35
H -0.88 1.00 2.13
H 0.43 -1.33 0.65
H -0.46 -1.27 -2.27
C 0.76 1.19 0.68
C -0.12 -0.80 -0.14
H -1.30 1.95 0.70
H 1.06 2.23 0.54
H 0.19 0.90 -1.35
C -0.76 1.07 1.05
C 0.73 0.35 -0.58
H 1.39 0.73 1.44
C 0.13 -1.62 -1.42

Structure: C1C[C@H]2SC[C@@H]2N1

31
C11H18S2
H -0.86 0.54 -0.50
S -1.53 -0.95 1.23
C -2.00 -0.97 -1.47
H 0.99 -0.15 2.61
H 1.99 1.10 0.00
C 1.11 0.68 1.92
H -1.70 0.64 -2.87
C -1.43 0.69 2.06
H -2.96 -0.59 -1.13
H -2.49 -0.77 -3.56
H -2.32 1.27 1.83
H 1.37 2.89 2.18
C 0.87 2.01 2.56
C -0.93 -0.54 -0.45
H -2.07 -2.06 -1.49
H 0.70 2.01 3.63
C 2.02 0.32 0.77
C 1.60 -1.05 0.21
C -1.72 -0.45 -2.87
H -1.43 0.45 3.12
C -0.17 1.39 1.66
H 3.05 0.25 1.11
H 1.89 -0.95 -2.41
C 0.45 -1.14 -0.81
S -0.16 -1.06 -3.54
C 0.90 -0.57 -2.16
H 0.96 0.52 -2.12
H 1.36 -1.69 1.05
H -0.21 1.89 0.70
H 0.28 -2.22 -0.96
H 2.46 -1.50 -0.29

Structure: C1C[C@H]2SC[C@H]3C[C@@H]3CC[C@@H]2CS1